Calculated hydration of the carbonyl group with O by substituent (gas phase, 298.15 K, from a machine-learned potential, ±0.6 kcal/mol)

substituent	molecule	product	reaction enthalpy (kcal/mol)
nitro	O=C1CCCCC1[N+](=O)[O-]	O=[N+]([O-])C1CCCCC1(O)O	-11.8
methoxycarbonyl	COC(=O)C1CCCCC1=O	COC(=O)C1CCCCC1(O)O	-10.8
carboxy	O=C(O)C1CCCCC1=O	O=C(O)C1CCCCC1(O)O	-10.4
mercapto	O=C1CCCCC1S	OC1(O)CCCCC1S	-10.2
carbamoyl	NC(=O)C1CCCCC1=O	NC(=O)C1CCCCC1(O)O	-9.9
chloro	O=C1CCCCC1Cl	OC1(O)CCCCC1Cl	-9.7
bromo	O=C1CCCCC1Br	OC1(O)CCCCC1Br	-9.4
cyano	N#CC1CCCCC1=O	N#CC1CCCCC1(O)O	-9.4
vinyl	C=CC1CCCCC1=O	C=CC1CCCCC1(O)O	-8.8
phenyl	O=C1CCCCC1c1ccccc1	OC1(O)CCCCC1c1ccccc1	-8.8
methylthio	CSC1CCCCC1=O	CSC1CCCCC1(O)O	-8.6
cyclopropyl	O=C1CCCCC1C1CC1	OC1(O)CCCCC1C1CC1	-8.1
hydroxy	O=C1CCCCC1O	OC1CCCCC1(O)O	-8.0
trifluoromethyl	O=C1CCCCC1C(F)(F)F	OC1(O)CCCCC1C(F)(F)F	-7.9
benzyl	O=C1CCCCC1Cc1ccccc1	OC1(O)CCCCC1Cc1ccccc1	-6.7
hydroxymethyl	O=C1CCCCC1CO	OCC1CCCCC1(O)O	-6.6
methyl	CC1CCCCC1=O	CC1CCCCC1(O)O	-6.4
ethyl	CCC1CCCCC1=O	CCC1CCCCC1(O)O	-5.9
isopropyl	CC(C)C1CCCCC1=O	CC(C)C1CCCCC1(O)O	-4.7
tert-butyl	CC(C)(C)C1CCCCC1=O	CC(C)(C)C1CCCCC1(O)O	-2.5